Distorted molecules, computed positions (Å) and forces (eV/Å, ±0.009). Atoms in the order of the SMILES, hydrogens last

## CC(=O)OCC(=S)OCC(F)(F)F

Energy above the relaxed shape: 8.417 eV

atom,x (Å),y (Å),z (Å),Fx (eV/Å),Fy (eV/Å),Fz (eV/Å)
C1,2.378,2.044,-2.753,-8.575,-0.038,-1.858
C2,0.946,1.369,-2.126,5.235,3.462,1.575
O3,0.448,0.483,-2.664,-3.055,-3.410,-1.833
O4,0.674,1.838,-0.888,1.986,3.283,-0.086
C5,-0.420,1.358,-0.095,5.702,-9.426,-10.966
C6,0.268,-0.068,0.276,-13.762,3.918,2.917
S7,1.546,-0.665,0.486,11.259,-4.117,0.297
O8,-0.887,-0.631,0.975,0.044,-0.403,0.533
C9,-0.752,-2.056,1.830,3.430,8.682,-1.146
C10,-1.955,-2.166,2.530,-5.540,8.951,-9.401
F11,-1.925,-3.183,3.003,0.351,-15.473,8.877
F12,-2.508,-1.298,3.253,0.300,3.617,3.015
F13,-3.028,-2.298,1.546,0.773,0.078,-0.628
H14,3.104,1.606,-2.329,5.456,-2.486,3.875
H15,2.350,1.629,-3.738,-0.146,0.472,-0.848
H16,2.181,3.060,-2.651,0.674,1.741,-0.052
H17,-0.941,1.089,-0.991,-2.961,-0.072,0.939
H18,-0.553,1.863,0.653,-2.152,5.611,7.572
H19,0.085,-1.844,2.479,0.442,-0.738,-0.098
H20,-0.668,-2.479,0.938,0.539,-3.653,-2.686

## CCCC(=O)[C@@H](O)c1ccc([N+](=O)[O-])cc1

Energy above the relaxed shape: 1.057 eV

atom,x (Å),y (Å),z (Å),Fx (eV/Å),Fy (eV/Å),Fz (eV/Å)
C1,-0.081,-2.662,0.024,-0.007,0.055,0.014
C2,-0.943,-2.602,1.278,0.030,-0.007,-0.007
C3,-1.240,-1.167,1.698,-0.013,-0.019,0.014
C4,-0.010,-0.426,2.148,0.043,-0.034,0.022
O5,0.891,-0.958,2.762,-0.026,0.021,-0.012
C6,0.107,1.069,1.839,-0.022,0.040,0.015
O7,1.218,1.598,2.500,0.008,-0.032,0.010
C8,0.211,1.252,0.340,0.051,-0.024,0.012
C9,-0.897,1.627,-0.415,-0.025,0.018,-0.029
C10,-0.807,1.749,-1.795,-0.133,0.026,0.045
C11,0.412,1.488,-2.399,-0.482,0.224,-0.642
N12,0.522,1.622,-3.856,-3.218,1.195,-2.542
O13,1.602,1.374,-4.368,-1.551,0.428,0.095
O14,-0.676,2.045,-4.591,5.181,-1.833,3.141
C15,1.536,1.120,-1.674,0.131,-0.022,-0.074
C16,1.428,1.004,-0.297,-0.024,0.006,0.019
H17,-0.562,-2.143,-0.807,0.005,-0.011,0.011
H18,0.097,-3.691,-0.279,0.006,-0.027,-0.012
H19,0.890,-2.193,0.194,-0.017,-0.015,-0.006
H20,-0.443,-3.113,2.100,-0.007,0.005,-0.009
H21,-1.889,-3.116,1.104,-0.003,0.006,0.003
H22,-1.926,-1.149,2.551,0.005,0.002,-0.005
H23,-1.724,-0.616,0.891,-0.010,0.007,-0.011
H24,-0.813,1.555,2.188,0.021,-0.010,-0.012
H25,1.629,0.848,2.955,-0.011,0.021,-0.016
H26,-1.836,1.842,0.079,0.010,-0.007,-0.016
H27,-1.651,2.044,-2.398,0.057,-0.005,-0.026
H28,2.465,0.936,-2.189,0.013,-0.010,0.037
H29,2.291,0.735,0.295,-0.009,0.003,-0.019

## C=C[C@@H](COC)O/C=C/CCl

Energy above the relaxed shape: 4.736 eV

atom,x (Å),y (Å),z (Å),Fx (eV/Å),Fy (eV/Å),Fz (eV/Å)
C1,1.831,1.318,1.425,7.290,-0.156,-5.557
C2,1.879,0.571,0.304,-6.594,-0.834,3.306
C3,0.601,-0.331,-0.056,-0.862,7.042,-2.370
C4,0.986,-1.639,-0.065,-1.126,-7.760,3.646
O5,-0.138,-2.457,-0.626,1.415,0.078,-0.985
C6,0.095,-3.840,-0.547,2.777,-1.410,3.735
O7,-0.523,-0.035,0.747,0.418,-1.064,1.248
C8,-1.296,1.084,0.539,-1.949,-8.803,6.846
C9,-1.052,1.925,-0.292,-2.104,9.790,-7.346
C10,-2.216,3.060,-0.508,5.520,2.338,-2.553
Cl11,-2.993,3.154,-2.201,0.405,-0.660,1.530
H12,2.824,1.871,1.470,-1.706,-0.189,0.987
H13,1.075,1.373,2.028,-3.970,0.317,3.454
H14,2.512,0.497,-0.448,3.653,0.202,-2.712
H15,0.234,-0.136,-1.137,0.855,0.255,1.171
H16,0.814,-2.038,1.153,1.715,0.960,-3.000
H17,1.995,-1.823,-0.572,-1.484,-0.055,0.902
H18,0.039,-4.196,0.680,0.448,0.973,-2.968
H19,-0.663,-4.489,-0.955,-0.329,0.562,-0.768
H20,1.202,-4.205,-0.907,-2.633,1.036,0.628
H21,-2.208,0.886,1.195,1.218,1.070,-1.090
H22,-0.277,2.029,-1.004,0.824,-0.300,-0.118
H23,-2.838,3.001,0.283,-2.805,-0.359,1.950
H24,-1.735,4.191,-0.469,-0.975,-3.032,0.065

## CC(=O)C[C@@H](Cl)c1ccccc1

Energy above the relaxed shape: 4.077 eV

atom,x (Å),y (Å),z (Å),Fx (eV/Å),Fy (eV/Å),Fz (eV/Å)
C1,-2.101,0.164,1.852,-2.189,-4.381,0.074
C2,-1.332,-1.123,1.579,2.163,0.163,-5.022
O3,-0.479,-1.761,2.145,-0.929,0.609,1.831
C4,-1.384,-1.534,-0.014,0.698,3.980,0.671
C5,-0.027,-1.688,-0.696,1.802,-0.886,3.725
Cl6,-0.171,-2.296,-2.330,-0.205,-0.426,-0.355
C7,0.711,-0.395,-0.687,0.152,5.345,-1.996
C8,1.832,-0.015,0.162,-4.444,-7.460,0.665
C9,2.351,1.159,0.305,1.967,6.510,-3.467
C10,2.058,2.255,-0.700,-0.065,-6.378,4.779
C11,1.016,1.925,-1.427,-4.377,3.697,-5.670
C12,0.224,0.848,-1.593,1.897,-7.622,4.255
H13,-1.814,0.942,1.237,0.910,1.467,-1.064
H14,-3.173,-0.137,1.576,1.282,0.694,0.410
H15,-2.042,0.272,2.876,-0.020,1.187,2.159
H16,-1.733,-2.470,-0.009,-2.301,-3.400,-0.341
H17,-1.921,-0.774,-0.599,-0.482,-0.600,0.256
H18,0.492,-2.487,0.049,-0.575,1.665,-2.162
H19,2.025,-0.882,0.886,0.439,1.416,-0.903
H20,3.234,1.323,0.828,1.122,0.044,1.526
H21,2.554,3.111,-0.755,1.925,3.388,-0.066
H22,0.550,2.657,-2.174,1.376,-0.014,0.931
H23,-0.513,0.538,-2.315,-0.146,1.003,-0.234

## CC(=O)N/C=C/[C@@H](C=O)CC#N

Energy above the relaxed shape: 0.275 eV

atom,x (Å),y (Å),z (Å),Fx (eV/Å),Fy (eV/Å),Fz (eV/Å)
C1,0.663,-2.073,3.563,0.006,0.019,0.022
C2,0.568,-2.014,2.062,-0.012,0.033,-0.023
O3,0.790,-2.962,1.341,0.008,-0.018,-0.002
N4,0.174,-0.792,1.560,0.024,0.006,0.049
C5,0.016,-0.571,0.201,-0.029,0.011,-0.011
C6,-0.403,0.579,-0.333,-0.172,-0.362,0.209
C7,-0.554,0.776,-1.813,-0.149,-0.438,0.851
C8,-2.030,0.919,-2.131,0.036,0.138,-0.073
O9,-2.529,1.916,-2.590,0.013,-0.012,0.023
C10,0.225,1.985,-2.225,-0.839,0.306,-4.581
C11,1.643,1.874,-2.092,0.861,-0.128,0.757
N12,2.777,1.760,-1.897,0.010,0.007,-0.170
H13,-0.330,-2.251,3.977,0.002,-0.001,0.000
H14,1.050,-1.146,3.985,-0.008,-0.009,-0.009
H15,1.308,-2.899,3.838,0.005,-0.011,0.006
H16,0.002,-0.037,2.200,0.006,-0.019,-0.006
H17,0.278,-1.430,-0.400,-0.006,-0.003,0.005
H18,-0.656,1.422,0.302,0.000,0.012,-0.013
H19,-0.204,-0.128,-2.319,0.061,0.069,-0.030
H20,-2.642,0.036,-1.881,0.039,-0.014,0.003
H21,-0.159,2.899,-1.840,-0.229,0.637,0.736
H22,0.032,2.128,-3.398,0.373,-0.220,2.257

## COC(=O)/C=C/C=C/c1cccs1

Energy above the relaxed shape: 11.365 eV

atom,x (Å),y (Å),z (Å),Fx (eV/Å),Fy (eV/Å),Fz (eV/Å)
C1,-2.334,-4.672,-1.773,-12.275,-1.470,-2.329
O2,-1.473,-4.022,-1.175,7.284,7.518,3.506
C3,-1.643,-2.667,-1.158,-10.137,1.982,-2.602
O4,-2.841,-2.061,-1.510,5.461,-4.175,1.038
C5,-0.771,-1.760,-0.637,6.166,-30.268,-5.330
C6,-0.642,-0.722,-0.353,0.310,28.965,7.613
C7,0.293,0.135,0.321,3.298,3.270,-0.470
C8,0.312,1.557,0.466,2.118,-2.837,1.090
C9,1.417,2.571,1.081,-9.881,-2.204,-4.542
C10,1.093,3.931,1.212,-3.495,-4.434,-2.069
C11,2.229,4.312,1.722,5.605,6.652,4.154
C12,3.334,3.624,2.132,-4.486,-4.341,-3.649
S13,2.797,1.934,1.291,5.835,-0.495,2.893
H14,-3.425,-4.648,-1.064,2.532,-0.459,-1.553
H15,-2.109,-5.648,-1.866,0.988,-3.105,-0.529
H16,-2.870,-4.232,-2.680,1.538,-0.353,0.678
H17,0.284,-2.474,-0.496,-2.040,1.530,0.080
H18,-1.498,-0.132,-0.513,-1.760,1.081,-0.360
H19,1.298,-0.228,0.306,0.716,-0.924,0.919
H20,-0.549,1.997,0.164,-2.633,1.790,-0.571
H21,0.075,4.336,0.900,2.017,-0.189,0.819
H22,2.396,5.324,2.000,-0.291,1.401,0.158
H23,4.293,3.417,2.347,3.132,1.063,1.053

## C=CCCC(N)=O

Energy above the relaxed shape: 0.583 eV

atom,x (Å),y (Å),z (Å),Fx (eV/Å),Fy (eV/Å),Fz (eV/Å)
C1,-2.654,0.499,0.099,-0.018,0.023,-0.028
C2,-1.536,-0.225,0.128,-0.010,-0.001,0.059
C3,-0.559,-0.302,-1.002,0.050,-0.197,0.121
C4,0.806,0.268,-0.627,-0.185,1.332,-0.625
C5,1.518,-0.443,0.424,-1.901,-8.573,0.774
N6,2.398,0.112,1.201,1.204,2.130,0.590
O7,1.280,-1.748,0.592,0.827,4.972,-0.716
H8,-3.330,0.529,0.941,0.009,-0.006,-0.007
H9,-2.928,1.073,-0.778,-0.002,0.000,0.011
H10,-1.290,-0.797,1.015,0.028,-0.010,-0.027
H11,-0.950,0.242,-1.863,0.057,0.049,0.020
H12,-0.420,-1.344,-1.295,0.018,0.021,0.034
H13,0.708,1.302,-0.291,-0.143,0.242,-0.274
H14,1.462,0.271,-1.499,-0.017,0.063,-0.069
H15,2.933,-0.402,1.875,-0.195,-0.238,-0.122
H16,2.582,1.085,1.062,0.277,0.191,0.259

## N#CC[C@@H]1C=CCOO1

Energy above the relaxed shape: 1.145 eV

atom,x (Å),y (Å),z (Å),Fx (eV/Å),Fy (eV/Å),Fz (eV/Å)
N1,-2.848,1.772,-1.353,-9.951,-0.203,-2.905
C2,-1.812,1.840,-1.033,9.175,-0.502,2.342
C3,-0.435,1.636,-0.705,1.537,-0.872,2.452
C4,0.162,0.146,-0.887,-2.038,2.022,-1.388
C5,-0.607,-0.860,-0.163,-2.293,0.341,-1.623
C6,-0.037,-1.519,0.786,0.224,-2.343,4.245
C7,1.281,-1.124,1.390,-0.234,-1.947,-3.616
O8,1.596,0.071,0.831,1.356,3.954,1.442
O9,1.501,0.106,-0.564,0.610,-0.607,-1.083
H10,0.195,2.306,-1.251,0.373,0.424,-0.267
H11,-0.310,1.831,0.402,0.005,0.076,-1.174
H12,0.065,-0.045,-1.963,0.510,-0.151,0.131
H13,-1.657,-1.057,-0.478,1.059,0.126,0.201
H14,-0.535,-2.303,1.371,-0.139,0.212,-0.632
H15,2.036,-1.826,1.040,0.227,-0.633,0.414
H16,1.372,-0.980,2.423,-0.419,0.103,1.461